Distorted molecules: calculated positions (bohr) and forces (hartree/bohr, ±0.00018); atoms in the order of the SMILES, hydrogens last

## C=C(C)C/C(O)=C/B(O)O

Energy above the relaxed shape: 0.0617 hartree

atom,x (bohr),y (bohr),z (bohr),Fx (hartree/bohr),Fy (hartree/bohr),Fz (hartree/bohr)
C1,-5.163,1.464,-2.880,0.0001,0.0001,-0.0006
C2,-2.893,1.735,-1.824,0.0002,-0.0001,0.0009
C3,-0.697,2.873,-3.202,-0.0001,0.0003,0.0005
C4,-2.405,0.924,0.867,0.0005,0.0007,-0.0003
C5,-0.232,-0.882,1.081,0.0015,-0.0006,0.0005
O6,-0.681,-3.015,-0.228,-0.0102,0.0027,-0.0038
C7,1.910,-0.427,2.398,-0.0017,0.0193,0.0093
B8,4.117,-2.299,2.584,-0.0190,0.0772,0.0299
O9,3.491,-4.254,1.246,0.1234,-0.1428,-0.0091
O10,6.295,-1.907,3.918,0.0026,-0.0145,-0.0062
H11,-6.715,0.614,-1.860,-0.0001,-0.0001,0.0001
H12,-5.512,2.076,-4.797,-0.0002,0.0001,-0.0001
H13,-1.236,3.467,-5.093,-0.0002,0.0002,-0.0005
H14,0.847,1.515,-3.353,0.0001,-0.0001,0.0000
H15,0.042,4.508,-2.182,-0.0001,-0.0003,0.0000
H16,-4.092,0.014,1.623,-0.0005,0.0000,0.0001
H17,-1.984,2.575,2.028,0.0000,0.0000,-0.0001
H18,0.766,-4.127,-0.056,-0.0047,0.0028,-0.0008
H19,1.985,1.382,3.349,-0.0025,0.0026,-0.0001
H20,5.391,-5.616,1.543,-0.0878,0.0528,-0.0189
H21,6.330,-0.311,4.763,-0.0014,-0.0002,-0.0008

## C=C[C@H]1CN1

Energy above the relaxed shape: 0.1070 hartree

atom,x (bohr),y (bohr),z (bohr),Fx (hartree/bohr),Fy (hartree/bohr),Fz (hartree/bohr)
C1,-0.585,-2.616,-2.800,0.2409,-0.0445,-0.0298
C2,1.053,-1.120,-1.433,-0.1731,0.0002,0.0159
C3,-0.777,0.517,0.290,0.0962,0.0203,-0.0170
C4,0.439,1.456,2.663,0.0176,-0.1076,0.0378
N5,0.841,3.122,0.668,-0.0895,0.0538,0.0030
H6,-2.318,-2.989,-3.008,-0.1414,0.0002,0.0005
H7,0.470,-4.295,-4.032,-0.0224,0.0435,0.0272
H8,2.941,-1.114,-0.952,0.0371,-0.0041,-0.0051
H9,-2.769,0.590,-0.060,-0.0030,0.0037,-0.0028
H10,-0.917,1.489,4.258,0.0147,0.0199,-0.0070
H11,2.120,0.088,3.055,-0.0262,0.0326,0.0045
H12,-0.770,4.410,1.143,0.0490,-0.0178,-0.0273